# Isomers (calculated, isolated molecules, 298.15 K)

## C8H7ClF3N (±0.02 eV)

isomer: relative enthalpy (eV)
- NCc1cccc(Cl)c1C(F)(F)F: 0.475
- FC(F)(F)CNc1cccc(Cl)c1: 0.181
- NCc1cc(Cl)cc(C(F)(F)F)c1: 0.158
- FC(F)(F)c1cccc(NCCl)c1: 0.085
- CCc1cc(C(F)(F)F)cc(Cl)n1: 0.060
- C[C@@H](c1cc(Cl)ccn1)C(F)(F)F: 0.000

## C12H8N4O5 (±0.04 eV)

- COc1cncc2c(C=O)c(OC(=O)n3cncn3)oc12: 0.863
- O=C(O)N(C(=O)c1cc[nH]c1)c1onc2nccc(O)c12: 0.000

## C7H12N2O3 (±0.01 eV)

- COC(=O)C/C=N\CNC(C)=O: 0.124
- COC(=O)C/C=N/CNC(C)=O: 0.000

## C11H14O2S2 (±0.011 eV)

- CSc1cccc(/C=C\CS(C)(=O)=O)c1: 0.029
- CSc1cccc(/C=C/CS(C)(=O)=O)c1: 0.000